# Computed conformers (gas phase, atoms numbered as in the SMILES, hydrogens last, machine-learned potential, ±0.1 kcal/mol)

## C[S@](=O)CN(C=O)Cc1ccncc1

| conformer | shape | ΔE (kcal/mol) |
| --- | --- | --- |
| 1 | C1-S2-C4-N5 56°; S2-C4-N5-C6 -105°; C4-N5-C6-O7 3°; C4-N5-C8-C9 56°; N5-C8-C9-C10 68° | 0.00 |
| 2 | C1-S2-C4-N5 -179°; S2-C4-N5-C6 103°; C4-N5-C6-O7 -1°; C4-N5-C8-C9 -57°; N5-C8-C9-C10 109° | 1.18 |
| 3 | C1-S2-C4-N5 61°; S2-C4-N5-C6 -106°; C4-N5-C6-O7 6°; C4-N5-C8-C9 -141°; N5-C8-C9-C10 68° | 1.34 |
| 4 | C1-S2-C4-N5 52°; S2-C4-N5-C6 -111°; C4-N5-C6-O7 -178°; C4-N5-C8-C9 60°; N5-C8-C9-C10 -106° | 1.95 |
| 5 | C1-S2-C4-N5 -179°; S2-C4-N5-C6 114°; C4-N5-C6-O7 174°; C4-N5-C8-C9 -66°; N5-C8-C9-C10 -71° | 2.42 |

## CSCN(C=O)CB(O)O

| conformer | shape | ΔE (kcal/mol) |
| --- | --- | --- |
| 1 | C1-S2-C3-N4 69°; S2-C3-N4-C5 -100°; C3-N4-C5-O6 6°; C3-N4-C7-B8 -80°; N4-C7-B8-O9 -164° | 0.00 |
| 2 | C1-S2-C3-N4 64°; S2-C3-N4-C5 -106°; C3-N4-C5-O6 -2°; C3-N4-C7-B8 67°; N4-C7-B8-O9 -174° | 2.80 |
| 3 | C1-S2-C3-N4 69°; S2-C3-N4-C5 -99°; C3-N4-C5-O6 6°; C3-N4-C7-B8 -79°; N4-C7-B8-O9 -167° | 3.51 |
| 4 | C1-S2-C3-N4 74°; S2-C3-N4-C5 -119°; C3-N4-C5-O6 4°; C3-N4-C7-B8 -82°; N4-C7-B8-O9 145° | 5.39 |

## CSCN(C=O)CBr

| conformer | shape | ΔE (kcal/mol) |
| --- | --- | --- |
| 1 | C1-S2-C3-N4 68°; S2-C3-N4-C5 -114°; C3-N4-C5-O6 5°; C3-N4-C7-Br8 74° | 0.00 |
| 2 | C1-S2-C3-N4 64°; S2-C3-N4-C5 -109°; C3-N4-C5-O6 -2°; C3-N4-C7-Br8 -97° | 2.11 |
| 3 | C1-S2-C3-N4 102°; S2-C3-N4-C5 128°; C3-N4-C5-O6 174°; C3-N4-C7-Br8 -69° | 2.35 |
| 4 | C1-S2-C3-N4 159°; S2-C3-N4-C5 115°; C3-N4-C5-O6 175°; C3-N4-C7-Br8 -72° | 2.94 |
| 5 | C1-S2-C3-N4 -65°; S2-C3-N4-C5 -41°; C3-N4-C5-O6 179°; C3-N4-C7-Br8 -77° | 3.70 |

## CSCN(C=O)CC(=O)O

| conformer | shape | ΔE (kcal/mol) |
| --- | --- | --- |
| 1 | C1-S2-C3-N4 65°; S2-C3-N4-C5 -113°; C3-N4-C5-O6 -180°; C3-N4-C7-C8 74°; N4-C7-C8-O9 -3° | 0.00 |
| 2 | C1-S2-C3-N4 68°; S2-C3-N4-C5 -114°; C3-N4-C5-O6 180°; C3-N4-C7-C8 -102°; N4-C7-C8-O9 -1° | 0.37 |
| 3 | C1-S2-C3-N4 -66°; S2-C3-N4-C5 111°; C3-N4-C5-O6 176°; C3-N4-C7-C8 -102°; N4-C7-C8-O9 115°; hydrogen bond O10-H···O6 1.81 Å | 1.16 |
| 4 | C1-S2-C3-N4 70°; S2-C3-N4-C5 -106°; C3-N4-C5-O6 -2°; C3-N4-C7-C8 -83°; N4-C7-C8-O9 145° | 1.78 |
| 5 | C1-S2-C3-N4 67°; S2-C3-N4-C5 -108°; C3-N4-C5-O6 0°; C3-N4-C7-C8 75°; N4-C7-C8-O9 -172° | 1.90 |

## CSCN(C=O)CC(C)=O

| conformer | shape | ΔE (kcal/mol) |
| --- | --- | --- |
| 1 | C1-S2-C3-N4 65°; S2-C3-N4-C5 -116°; C3-N4-C5-O6 -178°; C3-N4-C7-C8 76°; N4-C7-C8-C9 174° | 0.00 |
| 2 | C1-S2-C3-N4 69°; S2-C3-N4-C5 -106°; C3-N4-C5-O6 -6°; C3-N4-C7-C8 -89°; N4-C7-C8-C9 149° | 0.14 |
| 3 | C1-S2-C3-N4 68°; S2-C3-N4-C5 -115°; C3-N4-C5-O6 -180°; C3-N4-C7-C8 -110°; N4-C7-C8-C9 -165° | 0.43 |
| 4 | C1-S2-C3-N4 -66°; S2-C3-N4-C5 110°; C3-N4-C5-O6 -1°; C3-N4-C7-C8 -71°; N4-C7-C8-C9 173° | 0.94 |
| 5 | C1-S2-C3-N4 -65°; S2-C3-N4-C5 108°; C3-N4-C5-O6 -180°; C3-N4-C7-C8 -83°; N4-C7-C8-C9 -32° | 1.48 |

## CSCN(C=O)CC(C)C

| conformer | shape | ΔE (kcal/mol) |
| --- | --- | --- |
| 1 | C1-S2-C3-N4 66°; S2-C3-N4-C5 -106°; C3-N4-C5-O6 -2°; C3-N4-C7-C8 75°; N4-C7-C8-C9 61° | 0.00 |
| 2 | C1-S2-C3-N4 65°; S2-C3-N4-C5 -104°; C3-N4-C5-O6 -3°; C3-N4-C7-C8 100°; N4-C7-C8-C9 180° | 1.10 |
| 3 | C1-S2-C3-N4 65°; S2-C3-N4-C5 -102°; C3-N4-C5-O6 -6°; C3-N4-C7-C8 95°; N4-C7-C8-C9 -59° | 1.37 |
| 4 | C1-S2-C3-N4 65°; S2-C3-N4-C5 -111°; C3-N4-C5-O6 -176°; C3-N4-C7-C8 -91°; N4-C7-C8-C9 176° | 1.62 |
| 5 | C1-S2-C3-N4 70°; S2-C3-N4-C5 -110°; C3-N4-C5-O6 7°; C3-N4-C7-C8 -131°; N4-C7-C8-C9 60° | 2.67 |